Interaction energies of NC/C=C/CCl and C=C, Cl···H (calculated, isolated molecules, molecules kept rigid in the shapes that they have in contact, zero with the same shapes far apart, ±0.004 eV)

distance (Å): interaction energy (eV)
2.57: -0.107
2.77: -0.133
2.97: -0.139
3.17: -0.134
3.37: -0.124
3.67: -0.105
3.97: -0.085
4.47: -0.054
4.97: -0.032
5.97: -0.009
6.97: -0.002
8.97: 0.000